Calculated reaction thermochemistry (isolated molecules, 298.15 K, from a machine-learned potential, ±0.9 kcal/mol):

reaction	type	reaction enthalpy (kcal/mol)	ΔG (kcal/mol)
CCc1cc(O)cc(F)c1 + C -> CC + Cc1cc(O)cc(F)c1	exchange of groups with methane	2.6	1.3
CCc1cc(O)cc(F)c1 + ClCl -> CCc1cc(F)cc(O)c1Cl + Cl	chlorination of the aromatic ring	-30.6	-29.6
CCc1cc(OC(C)=O)cc(C(=O)OC)c1 + C -> CCc1cc(C)cc(OC(C)=O)c1 + COC=O	exchange of groups with methane	9.8	6.7
CCc1cc(OC(C)=O)cc(C(=O)OC)c1 + O[N+](=O)[O-] -> CCc1cc(OC(C)=O)c([N+](=O)[O-])c(C(=O)OC)c1 + O	nitration of the aromatic ring with nitric acid	-21.9	-20.1
CCc1cc(S(C)(=O)=O)cc(S(C)(=O)=O)c1 + O[N+](=O)[O-] -> CCc1cc(S(C)(=O)=O)c([N+](=O)[O-])c(S(C)(=O)=O)c1 + O	nitration of the aromatic ring with nitric acid	-18.9	-16.6
CCc1cc(S(C)(=O)=O)cc(S(C)(=O)=O)c1 + C -> CC + Cc1cc(S(C)(=O)=O)cc(S(C)(=O)=O)c1	exchange of groups with methane	2.8	1.4
CN(C)c1cc(Br)cc([N+](=O)[O-])c1 + O[N+](=O)[O-] -> CN(C)c1cc(Br)cc([N+](=O)[O-])c1[N+](=O)[O-] + O	nitration of the aromatic ring with nitric acid	-14.6	-12.7
CN(C)c1cc(Br)cc([N+](=O)[O-])c1 + ClCl -> CN(C)c1cc(Br)c(Cl)c([N+](=O)[O-])c1 + Cl	chlorination of the aromatic ring	-20.1	-19.6
CN(C)c1cc(Cl)cc(C(=O)O)c1 + CO -> COC(=O)c1cc(Cl)cc(N(C)C)c1 + O	esterification with methanol	-5.0	-3.8
CN(C)c1cc(Cl)cc(C(=O)O)c1 + ClCl -> CN(CCl)c1cc(Cl)cc(C(=O)O)c1 + Cl	chlorination of a saturated carbon	-32.3	-31.4
CN(C)c1cc(O)cc([N+](=O)[O-])c1 + ClCl -> CN(C)c1cc(O)c(Cl)c([N+](=O)[O-])c1 + Cl	chlorination of the aromatic ring	-23.6	-23.0
CN(C)c1cc(O)cc([N+](=O)[O-])c1 + O[N+](=O)[O-] -> CN(C)c1cc(O)c([N+](=O)[O-])c([N+](=O)[O-])c1 + O	nitration of the aromatic ring with nitric acid	-24.8	-23.2
CN(C)c1cc(S(C)(=O)=O)cc(S(C)(=O)=O)c1 + ClCl -> CN(C)c1cc(S(C)(=O)=O)c(Cl)c(S(C)(=O)=O)c1 + Cl	chlorination of the aromatic ring	-21.9	-20.7
CN(C)c1cc(S(C)(=O)=O)cc(S(C)(=O)=O)c1 + ClCl -> CN(C)c1cc(S(C)(=O)=O)cc(S(=O)(=O)CCl)c1 + Cl	chlorination of a saturated carbon	-23.2	-22.2
CN(C)c1cc(S)cc(S)c1 + ClCl -> CN(C)c1cc(S)cc(S)c1Cl + Cl	chlorination of the aromatic ring	-26.4	-24.7
CN(C)c1cc(S)cc(S)c1 + O[N+](=O)[O-] -> CN(C)c1cc(S)c([N+](=O)[O-])c(S)c1 + O	nitration of the aromatic ring with nitric acid	-26.7	-24.0
COC(=O)c1cc(Br)cc(-c2ccccc2)c1 + O -> CO + O=C(O)c1cc(Br)cc(-c2ccccc2)c1	hydrolysis of the C(=O)-O bond	5.2	3.9
COC(=O)c1cc(Br)cc(-c2ccccc2)c1 + ClCl -> O=C(OCCl)c1cc(Br)cc(-c2ccccc2)c1 + Cl	chlorination of a saturated carbon	-27.9	-26.8
COC(=O)c1cc(Br)cc(CO)c1 + ClCl -> COC(=O)c1cc(CO)cc(Br)c1Cl + Cl	chlorination of the aromatic ring	-21.5	-20.9
COC(=O)c1cc(Br)cc(CO)c1 + O -> CO + O=C(O)c1cc(Br)cc(CO)c1	hydrolysis of the C(=O)-O bond	5.2	3.9
COC(=O)c1cc(C(=O)OC)cc([N+](=O)[O-])c1 + O[N+](=O)[O-] -> COC(=O)c1cc(C(=O)OC)c([N+](=O)[O-])c([N+](=O)[O-])c1 + O	nitration of the aromatic ring with nitric acid	-14.5	-12.9
COC(=O)c1cc(C(=O)OC)cc([N+](=O)[O-])c1 + ClCl -> COC(=O)c1cc(C(=O)OC)c(Cl)c([N+](=O)[O-])c1 + Cl	chlorination of the aromatic ring	-16.7	-16.4
COC(=O)c1cc(C(N)=O)cc(C(F)(F)F)c1 + O -> CO + NC(=O)c1cc(C(=O)O)cc(C(F)(F)F)c1	hydrolysis of the C(=O)-O bond	5.3	4.1
COC(=O)c1cc(C(N)=O)cc(C(F)(F)F)c1 + O[N+](=O)[O-] -> COC(=O)c1cc(C(N)=O)cc(C(F)(F)F)c1[N+](=O)[O-] + O	nitration of the aromatic ring with nitric acid	-17.1	-15.4